# Computed enthalpies of isomers (isolated molecules, 298.15 K)

## C13H17NO4 (±0.8 kcal/mol)

isomer: enthalpy above the lowest of these (kcal/mol)
- C=CCC(Cc1ccc([N+](=O)[O-])cc1)(OC)OC: 107.0
- CO/C(Cc1ccc(OC)cc1)=N/COC(C)=O: 31.6
- COC(=O)C[C@@H](Cc1ccccc1)C(=O)NCO: 0.0

## C13H15NOS (±0.7 kcal/mol)

- C=C[C@@H](S/C=C/c1ccc(N)cc1)[C@@H]1CO1: 40.3
- C[S@@](=O)[C@H]1CC[C@@H](c2ccc(C#N)cc2)C1: 2.8
- C=C[C@@H](Cc1ccccc1)S/C=C/C(N)=O: 0.0

## C4H4BF3O2 (±0.5 kcal/mol)

- OB(O)C=C=CC(F)(F)F: 3.9
- OB(O)C#CCC(F)(F)F: 0.0

## C3H8NP (±0.2 kcal/mol)

- NC/C=C/P: 13.3
- C=C[P@@H]CN: 13.2
- CP(C)C=N: 0.0

## C5H8O2S (±0.18 kcal/mol)

- CO[C@@H]1C=C1[S@](C)=O: 0.6
- CO[C@@H]1C=C1[S@@](C)=O: 0.0

## C11H20N2 (±0.6 kcal/mol)

- C1C[C@@H]2[C@@H]3CC[C@@H]3CN[C@H]2CCN1: 26.9
- C(=N\C1CCCC1)/[C@@H]1CCCNC1: 13.3
- C1C[C@@H]2CCNC[C@]23CNC[C@@H]3C1: 3.3
- CC(C)[C@@H]1NCCC[C@H]1CCC#N: 2.6
- C1C[C@@H]2CNCC[C@@]23CCN[C@H]3C1: 1.3
- C1C[C@@H]2C[C@@H]3CCN[C@@H]3C[C@H]2CN1: 0.0